Calculated positions (Å), relaxed molecules. Atoms in the order of the SMILES, hydrogens last

# CC(=O)NC/C(S)=N/O

17
CC(=O)NC/C(S)=N/O
C -1.897 -2.046 -0.721
C -1.298 -0.664 -0.726
O -1.336 0.057 -1.712
N -0.741 -0.259 0.443
C -0.172 1.062 0.609
C 1.311 1.097 0.366
S 1.953 0.821 -1.240
N 2.051 1.326 1.384
O 3.404 1.326 1.022
H -1.543 -2.659 0.106
H -1.663 -2.530 -1.664
H -2.979 -1.951 -0.649
H -0.642 -0.921 1.191
H -0.680 1.722 -0.092
H -0.350 1.408 1.624
H 0.739 0.683 -1.796
H 3.844 1.526 1.852

Bonds of each atom but hydrogen, with their lengths:
C1: C2 1.506, H10 1.089, H11 1.085, H12 1.089
C2: C1 1.506, O3 1.222, N4 1.357
O3: C2 1.222
N4: C2 1.357, C5 1.448, H13 1.004
C5: N4 1.448, C6 1.503, H14 1.089, H15 1.087
C6: C5 1.503, S7 1.751, N8 1.279
S7: C6 1.751, H16 1.342
N8: C6 1.279, O9 1.401
O9: N8 1.401, H17 0.960

Double bonds: C2=O3, C6=N8

Angles: C1–C2–O3 122°, C1–C2–N4 116°, O3–C2–N4 122°, C2–N4–C5 122°, N4–C5–C6 113°, C5–C6–S7 120°, C5–C6–N8 117°, S7–C6–N8 123°, C6–N8–O9 111°

# CS/C(O)=C/C(=O)CCCO

23
CS/C(O)=C/C(=O)CCCO
C 0.529 -1.337 -4.474
S -0.013 0.185 -3.680
C 0.339 -0.174 -2.014
O 0.887 -1.343 -1.764
C 0.050 0.730 -1.023
C 0.338 0.398 0.334
O 0.862 -0.695 0.647
C 0.031 1.428 1.397
C 0.067 0.889 2.820
C -1.188 0.117 3.195
O -1.525 -0.891 2.259
H 0.336 -1.192 -5.534
H 1.589 -1.497 -4.310
H -0.041 -2.183 -4.106
H 1.004 -1.354 -0.760
H -0.410 1.674 -1.274
H -0.937 1.879 1.171
H 0.775 2.219 1.273
H 0.945 0.252 2.938
H 0.175 1.718 3.521
H -2.043 0.793 3.223
H -1.067 -0.309 4.195
H -0.707 -1.306 1.966

Bonds of each atom but hydrogen, with their lengths:
C1: S2 1.800, H12 1.087, H13 1.084, H14 1.084
S2: C1 1.800, C3 1.740
C3: S2 1.740, O4 1.315, C5 1.372
O4: C3 1.315, H15 1.011
C5: C3 1.372, C6 1.426, H16 1.080
C6: C5 1.426, O7 1.252, C8 1.512
O7: C6 1.252
C8: C6 1.512, C9 1.522, H17 1.092, H18 1.093
C9: C8 1.522, C10 1.520, H19 1.091, H20 1.091
C10: C9 1.520, O11 1.416, H21 1.090, H22 1.094
O11: C10 1.416, H23 0.963

Double bonds: C3=C5, C6=O7

Angles: C1–S2–C3 101°, S2–C3–O4 117°, S2–C3–C5 121°, O4–C3–C5 122°, C3–C5–C6 119°, C5–C6–O7 122°, C5–C6–C8 118°, O7–C6–C8 120°, C6–C8–C9 114°, C8–C9–C10 113°, C9–C10–O11 113°

# COCCC(=N)C(C)C

24
COCCC(=N)C(C)C
C 0.282 -3.321 -0.280
O 0.058 -2.018 0.204
C 1.219 -1.489 0.813
C 0.927 -0.063 1.232
C 0.620 0.783 0.017
N 1.602 1.123 -0.719
C -0.836 1.128 -0.216
C -1.128 1.582 -1.637
C -1.275 2.196 0.790
H 0.574 -3.998 0.529
H -0.648 -3.671 -0.720
H 1.067 -3.328 -1.042
H 2.054 -1.495 0.105
H 1.495 -2.098 1.682
H 1.807 0.341 1.732
H 0.093 -0.061 1.934
H 1.282 1.652 -1.528
H -1.397 0.211 -0.016
H -2.197 1.745 -1.762
H -0.629 2.525 -1.865
H -0.810 0.838 -2.366
H -1.091 1.889 1.818
H -0.731 3.124 0.613
H -2.340 2.401 0.684

Bonds of each atom but hydrogen, with their lengths:
C1: O2 1.408, H10 1.095, H11 1.087, H12 1.094
O2: C1 1.408, C3 1.414
C3: O2 1.414, C4 1.515, H13 1.095, H14 1.096
C4: C3 1.515, C5 1.512, H15 1.090, H16 1.090
C5: C4 1.512, N6 1.273, C7 1.514
N6: C5 1.273, H17 1.018
C7: C5 1.514, C8 1.520, C9 1.531, H18 1.093
C8: C7 1.520, H19 1.089, H20 1.091, H21 1.089
C9: C7 1.531, H22 1.089, H23 1.090, H24 1.090

Double bond: C5=N6

Angles: C1–O2–C3 111°, O2–C3–C4 108°, C3–C4–C5 110°, C4–C5–N6 117°, C4–C5–C7 117°, N6–C5–C7 126°, C5–C7–C8 113°, C5–C7–C9 109°, C8–C7–C9 111°

# C=C/N=C/C=C/CCl

16
C=C/N=C/C=C/CCl
C 3.820 -0.823 -0.221
C 2.519 -1.085 -0.079
N 1.569 -0.062 -0.138
C 0.343 -0.406 0.003
C -0.719 0.580 -0.039
C -2.010 0.246 0.074
C -3.113 1.237 0.015
Cl -4.060 1.212 1.540
H 4.156 0.191 -0.384
H 4.551 -1.616 -0.176
H 2.164 -2.101 0.086
H 0.053 -1.451 0.160
H -0.414 1.611 -0.171
H -2.293 -0.791 0.218
H -2.738 2.248 -0.113
H -3.824 1.007 -0.776

Bonds of each atom but hydrogen, with their lengths:
C1: C2 1.335, H9 1.081, H10 1.079
C2: C1 1.335, N3 1.397, H11 1.089
N3: C2 1.397, C4 1.281
C4: N3 1.281, C5 1.450, H12 1.096
C5: C4 1.450, C6 1.338, H13 1.083
C6: C5 1.338, C7 1.484, H14 1.085
C7: C6 1.484, Cl8 1.795, H15 1.086, H16 1.088
Cl8: C7 1.795

Double bonds: C1=C2, N3=C4, C5=C6

Angles: C1–C2–N3 121°, C2–N3–C4 117°, N3–C4–C5 121°, C4–C5–C6 122°, C5–C6–C7 123°, C6–C7–Cl8 110°

# C=CC[C@H]1C[C@@H]1CF

19
C=CC[C@H]1C[C@@H]1CF
C 1.733 0.224 -1.702
C 1.953 0.964 -0.616
C 1.171 0.891 0.664
C 0.158 -0.218 0.729
C -1.028 -0.073 1.637
C -1.207 -0.014 0.140
C -1.894 -1.159 -0.516
F -1.413 -1.347 -1.810
H 0.936 -0.505 -1.749
H 2.349 0.345 -2.581
H 2.757 1.691 -0.630
H 0.661 1.848 0.823
H 1.870 0.793 1.500
H 0.561 -1.219 0.628
H -1.392 -0.952 2.149
H -1.129 0.850 2.188
H -1.405 0.959 -0.291
H -2.969 -0.996 -0.598
H -1.713 -2.084 0.035

Bonds of each atom but hydrogen, with their lengths:
C1: C2 1.332, H9 1.081, H10 1.080
C2: C1 1.332, C3 1.502, H11 1.084
C3: C2 1.502, C4 1.503, H12 1.096, H13 1.094
C4: C3 1.503, C5 1.501, C6 1.501, H14 1.084
C5: C4 1.501, C6 1.509, H15 1.080, H16 1.080
C6: C4 1.501, C5 1.509, C7 1.488, H17 1.082
C7: C6 1.488, F8 1.393, H18 1.090, H19 1.092
F8: C7 1.393

Double bond: C1=C2

Angles: C1–C2–C3 126°, C2–C3–C4 115°, C3–C4–C5 119°, C3–C4–C6 120°, C5–C4–C6 60°, C4–C5–C6 60°, C4–C6–C5 60°, C4–C6–C7 119°, C5–C6–C7 118°, C6–C7–F8 111°

# COCC(=O)/N=C\C=O

16
COCC(=O)/N=C\C=O
C -0.002 -2.242 -0.708
O -0.018 -0.905 -0.251
C 0.836 -0.086 -1.008
C 0.798 1.317 -0.435
O 0.811 2.305 -1.127
N 0.899 1.372 0.960
C -0.105 1.361 1.733
C -1.524 1.266 1.270
O -2.438 1.216 2.055
H -0.674 -2.805 -0.068
H -0.345 -2.307 -1.744
H 1.005 -2.663 -0.640
H 0.521 -0.021 -2.052
H 1.869 -0.453 -0.973
H 0.045 1.409 2.808
H -1.679 1.234 0.181

Bonds of each atom but hydrogen, with their lengths:
C1: O2 1.413, H10 1.085, H11 1.093, H12 1.094
O2: C1 1.413, C3 1.405
C3: O2 1.405, C4 1.516, H13 1.092, H14 1.097
C4: C3 1.516, O5 1.206, N6 1.400
O5: C4 1.206
N6: C4 1.400, C7 1.267
C7: N6 1.267, C8 1.496, H15 1.086
C8: C7 1.496, O9 1.206, H16 1.100
O9: C8 1.206

Double bonds: C4=O5, N6=C7, C8=O9

Angles: C1–O2–C3 112°, O2–C3–C4 109°, C3–C4–O5 123°, C3–C4–N6 114°, O5–C4–N6 123°, C4–N6–C7 123°, N6–C7–C8 124°, C7–C8–O9 121°